Tautomers (computed, isolated molecules, 298.15 K, ±3 kJ/mol)

tautomer A: tautomer B | ΔH (A to B) (kJ/mol) | ΔG (A to B) (kJ/mol)
CSC(C=Cc1ccc(N)cc1)=CO: CSC(C=O)C=Cc1ccc(N)cc1 | 4 | 0
CSC(=CO)CC=C1C=CC(=N)C=C1: CSC(C=O)C=Cc1ccc(N)cc1 | -95 | -98
CSC(C=O)CC=C1C=CC(=N)C=C1: CSC(C=O)C=Cc1ccc(N)cc1 | -74 | -77